## Heats of reaction, computed (gas phase, 298.15 K, ±0.5 kcal/mol)

reaction	type	ΔH (kcal/mol)
COC(=O)C1CS1 + methane, C = CC1CS1 + methyl formate, COC=O	exchange of groups with methane	7.0
COC1CS1 + chlorine, ClCl = ClCOC1CS1 + hydrogen chloride, Cl	chlorination of a saturated carbon	-31.1
CS(=O)(=O)C1CS1 + chlorine, ClCl = CS(=O)(=O)C1(Cl)CS1 + hydrogen chloride, Cl	chlorination of a saturated carbon	-24.3
CS(=O)C1CS1 + chlorine, ClCl = CS(=O)C1(Cl)CS1 + hydrogen chloride, Cl	chlorination of a saturated carbon	-27.3